## Calculated deprotonation enthalpies (gas phase, 298.15 K, from a machine-learned potential, ±0.5 kcal/mol)

### Cc1cccc(NC(=O)CF)c1

ion formed,atom,deprotonation enthalpy (kcal/mol)
Cc1cccc([N-]C(=O)CF)c1,N,346.3
Cc1cccc(NC(=O)[CH-]F)c1,C,367.9

### Cc1cccc(NC(=O)CO)c1

ion formed,atom,deprotonation enthalpy (kcal/mol)
Cc1cccc([N-]C(=O)CO)c1,N,340.2
Cc1cccc(NC(=O)C[O-])c1,O,351.3
Cc1cccc(NC(=O)[CH-]O)c1,C,366.0